# Bonds broken and formed (calculated, gas phase, 298.15 K, bond dissociation enthalpies in kJ/mol, from a machine-learned potential, ±2 kJ/mol)

ONC1CSC(F)C1 + CCl → C + ONC1CC(F)SC1Cl: ΔH -15.2 kJ/mol
  broken: H-C in ONC1CSC(F)C1 388.1, C-Cl in CCl 349.7
  formed: H-C in C 438.0, C-Cl in ONC1CC(F)SC1Cl 315.0

ONCc1cnon1 + N → NCc1cnon1 + NO: ΔH 25.4 kJ/mol
  broken: C-N in ONCc1cnon1 251.9, N-H in N 448.6
  formed: C-N in NCc1cnon1 320.3, N-H in NO 354.8

ONCc1nnsn1 + [H][H] → NCc1nnsn1 + O: ΔH -215.3 kJ/mol
  broken: N-O in ONCc1nnsn1 269.8, H-H in [H][H] 435.4
  formed: N-H in NCc1nnsn1 424.1, O-H in O 496.4